Computed positions (Å), displacements from the relaxed shape (Å), forces (kcal/mol/Å, ±0.2) and work on the way back, half of force times distance (kcal/mol), distorted molecules. Atoms in the order of the SMILES, hydrogens last

C[C@@H](CC(C)(C)C)OC(=O)COC(F)(F)F:

atom,x (Å),y (Å),z (Å),dx (Å),dy (Å),dz (Å),Fx (kcal/mol/Å),Fy (kcal/mol/Å),Fz (kcal/mol/Å),work (kcal/mol)
C1,1.477,1.324,1.684,0.044,-0.028,0.028,-237.7,221.5,-175.0,10.8
C2,0.332,0.566,1.032,0.022,-0.048,0.070,-25.5,26.8,-59.2,3.0
C3,-0.515,1.459,-0.054,-0.092,-0.006,0.005,81.2,-75.0,-26.8,3.6
C4,-1.833,1.091,-0.602,0.009,0.076,-0.162,-64.1,-107.0,162.3,17.5
C5,-2.375,1.881,-1.618,-0.070,-0.001,-0.008,24.1,72.5,-39.3,0.7
C6,-1.881,-0.412,-0.880,0.001,0.041,-0.019,16.4,-74.9,-1.7,1.5
C7,-2.937,1.198,0.677,-0.145,-0.030,-0.060,57.7,56.1,-0.3,5.0
O8,0.911,-0.604,0.208,0.015,-0.108,-0.015,-25.8,101.3,13.3,5.8
C9,1.047,-1.638,0.919,0.047,0.011,0.052,-54.6,-19.6,92.8,-1.0
O10,0.586,-1.707,2.116,-0.038,0.169,0.126,55.5,-26.0,-90.7,9.0
C11,1.578,-2.692,0.003,-0.018,0.058,-0.008,27.2,-63.7,43.6,2.3
O12,2.314,-2.338,-1.108,0.033,-0.046,0.041,-110.8,0.6,-46.5,2.8
C13,3.529,-2.046,-0.940,-0.050,-0.027,0.021,35.1,-4.3,-19.3,1.0
F14,3.976,-1.596,-2.054,-0.076,-0.132,0.005,26.7,34.1,-54.4,3.4
F15,3.673,-1.174,-0.018,-0.115,0.013,-0.083,25.4,49.3,58.2,3.6
F16,4.250,-3.093,-0.672,-0.045,0.028,0.032,35.4,-44.9,28.7,1.0
H17,1.920,0.831,2.239,-0.065,0.150,-0.073,179.7,-192.4,216.2,28.2
H18,2.008,1.829,0.969,-0.112,0.056,0.046,44.5,17.2,-42.1,3.0
H19,1.004,2.251,2.249,-0.021,0.088,-0.008,14.8,-47.1,-16.4,2.2
H20,-0.307,0.269,1.843,0.063,0.079,0.145,-7.5,-22.1,-6.8,1.6
H21,-0.439,2.363,0.342,0.048,-0.119,0.006,-12.3,97.8,45.5,6.0
H22,0.144,1.598,-0.929,-0.059,0.082,0.025,5.6,-11.1,2.7,0.6
H23,-1.840,1.740,-2.504,-0.171,0.013,-0.021,38.8,9.8,-35.5,2.9
H24,-3.302,1.755,-2.025,0.028,0.119,-0.135,-70.7,-27.7,1.8,2.8
H25,-2.374,2.916,-1.298,-0.103,-0.025,0.051,8.0,10.3,-6.5,0.7
H26,-1.121,-0.727,-1.666,0.049,-0.073,-0.004,-22.9,10.3,14.6,1.0
H27,-1.735,-1.294,-0.028,-0.081,-0.179,-0.002,0.9,67.4,-31.9,6.0
H28,-2.888,-0.700,-1.198,-0.007,0.007,0.020,3.2,5.7,-11.2,0.1
H29,-2.602,0.614,1.546,-0.095,-0.017,-0.058,-7.0,-1.7,-10.4,-0.6
H30,-2.964,2.297,1.038,-0.154,0.021,0.000,4.0,-34.2,-13.2,0.7
H31,-3.932,0.997,0.371,-0.124,0.057,-0.089,-18.0,-15.3,-8.3,-1.0
H32,2.273,-3.323,0.564,0.035,0.040,-0.075,-15.6,-9.0,11.0,0.9
H33,0.778,-3.294,-0.386,0.003,0.071,-0.035,-11.6,-4.5,4.6,0.3

Sum of the work: 124.8 kcal/mol. Energy above the relaxed shape: 118.9 kcal/mol

OB(O)/C=C\c1cccc(-c2ccncc2)c1:

atom,x (Å),y (Å),z (Å),dx (Å),dy (Å),dz (Å),Fx (kcal/mol/Å),Fy (kcal/mol/Å),Fz (kcal/mol/Å),work (kcal/mol)
O1,-3.367,-0.126,2.562,0.040,0.069,-0.045,-59.0,-70.2,69.3,5.2
B2,-3.026,0.118,1.346,-0.024,-0.031,-0.006,65.1,70.8,-76.4,1.6
O3,-2.239,1.366,1.305,0.019,0.079,0.017,-35.9,-61.4,-8.0,2.8
C4,-3.420,-0.766,0.046,0.013,-0.064,-0.057,-104.4,38.7,185.2,7.2
C5,-2.803,-0.947,-1.015,-0.033,-0.042,0.035,95.7,-0.6,-107.5,3.4
C6,-1.458,-0.440,-1.352,-0.047,-0.006,0.019,48.4,0.6,-32.7,1.4
C7,-1.151,-0.054,-2.681,-0.035,-0.048,-0.012,12.3,24.5,40.2,1.0
C8,0.117,0.553,-2.979,-0.036,0.087,0.003,-12.2,-54.2,40.7,2.1
C9,1.126,0.473,-2.052,-0.019,-0.034,-0.042,23.1,22.9,44.3,1.5
C10,0.838,0.054,-0.670,-0.041,-0.007,0.043,72.3,45.8,-115.1,4.1
C11,1.875,0.169,0.277,-0.043,0.067,-0.060,55.0,-29.1,89.6,4.8
C12,1.583,0.402,1.652,-0.010,-0.021,-0.003,-3.3,7.1,-23.7,0.0
C13,2.599,0.418,2.631,-0.001,-0.032,0.020,-50.2,15.0,17.9,0.0
N14,3.832,0.162,2.431,-0.051,-0.022,0.079,70.0,-25.9,-84.2,4.8
C15,4.166,-0.164,1.063,-0.020,-0.044,-0.024,-38.3,11.7,46.5,0.4
C16,3.251,-0.225,0.017,-0.004,-0.052,-0.041,-40.5,45.4,90.0,2.9
C17,-0.344,-0.425,-0.438,0.052,-0.006,-0.025,-126.5,-26.7,18.2,3.4
H18,-3.915,-0.964,2.620,0.002,0.039,-0.006,24.5,38.1,3.2,-0.8
H19,-1.922,1.434,0.409,0.057,-0.059,0.015,5.8,9.3,-8.8,0.2
H20,-4.474,-1.156,0.213,-0.059,0.009,0.059,29.3,3.8,-15.8,1.3
H21,-3.280,-1.440,-1.787,-0.020,0.015,0.059,-17.7,-25.1,-39.3,1.2
H22,-1.951,-0.032,-3.373,-0.063,-0.002,0.053,-10.9,-2.0,-19.3,0.2
H23,0.436,0.791,-3.931,0.070,-0.022,0.051,-1.7,17.8,-46.5,1.4
H24,2.165,0.900,-2.242,0.041,0.003,0.010,-36.7,-15.4,0.5,0.8
H25,0.572,0.641,1.988,-0.005,-0.032,0.057,5.2,-0.4,-7.2,0.2
H26,2.374,0.701,3.671,0.009,-0.002,0.034,-7.2,-5.0,-12.1,0.2
H27,5.194,-0.378,0.919,-0.033,-0.039,0.030,15.5,-5.0,-3.4,0.2
H28,3.529,-0.446,-0.924,-0.040,0.002,0.016,24.5,-19.8,-68.1,1.1
H29,-0.579,-0.747,0.541,0.013,0.064,-0.034,-2.2,-10.7,22.6,0.7

Sum of the work: 53.8 kcal/mol. Energy above the relaxed shape: 53.4 kcal/mol

C#CC[C@@H](C=C)OC/C=C/OC:

atom,x (Å),y (Å),z (Å),dx (Å),dy (Å),dz (Å),Fx (kcal/mol/Å),Fy (kcal/mol/Å),Fz (kcal/mol/Å),work (kcal/mol)
C1,-0.477,0.013,-4.177,-0.026,0.121,0.051,155.8,-54.4,-391.0,15.3
C2,-0.872,0.081,-3.167,0.025,-0.133,-0.012,-131.1,55.1,357.0,7.4
C3,-1.321,0.541,-1.883,0.086,-0.054,-0.041,-39.7,57.4,20.3,3.7
C4,-0.170,0.913,-0.886,0.119,0.097,-0.066,-33.2,-152.5,41.2,10.7
C5,0.837,1.938,-1.358,0.188,0.030,-0.102,-295.1,118.9,478.6,50.4
C6,0.619,3.133,-0.741,-0.114,0.031,-0.070,166.3,22.3,-118.6,5.0
O7,-1.014,1.018,0.492,-0.080,-0.092,0.091,26.4,37.8,-83.7,6.6
C8,-0.214,0.745,1.590,-0.079,-0.068,0.043,76.9,102.3,-0.5,6.5
C9,-0.053,-0.702,1.626,0.000,-0.049,-0.192,-62.3,-37.5,73.5,6.1
C10,1.089,-1.330,1.692,-0.027,-0.031,-0.051,81.6,-46.7,-0.6,0.4
O11,1.260,-2.847,1.916,-0.097,-0.238,-0.041,117.4,168.9,-51.7,24.7
C12,0.192,-3.473,2.240,-0.035,-0.078,-0.048,-50.9,-125.6,6.7,-5.6
H13,-0.065,-0.239,-5.142,0.004,0.149,0.036,-7.8,8.6,13.3,-0.9
H14,-1.914,1.561,-2.033,0.076,0.047,-0.116,22.4,-46.9,2.4,0.4
H15,-2.070,-0.180,-1.488,-0.004,0.005,-0.028,19.3,13.1,7.7,0.1
H16,0.304,-0.335,-0.683,0.029,-0.215,0.044,-13.4,89.3,-15.4,10.1
H17,1.175,1.754,-2.079,-0.089,0.076,0.038,220.0,-98.4,-424.2,21.6
H18,0.252,3.357,0.144,0.134,0.012,-0.040,-59.4,5.4,87.6,5.7
H19,1.496,3.950,-0.984,0.083,0.095,0.057,-57.5,-36.8,2.0,4.1
H20,-0.611,1.492,2.498,0.017,0.159,0.130,18.6,-64.3,-43.5,7.8
H21,0.950,1.278,1.343,0.083,0.042,-0.088,-66.5,-34.4,22.9,4.5
H22,-0.974,-1.279,1.956,0.000,-0.115,-0.105,21.9,17.2,-20.2,-0.1
H23,2.069,-0.685,1.543,0.038,0.094,0.051,-41.0,-51.1,7.8,3.0
H24,0.676,-4.564,2.698,0.087,-0.156,0.277,-48.8,51.9,-48.6,12.9
H25,-0.635,-3.328,1.496,-0.124,0.040,0.010,14.0,-35.9,-2.8,1.6
H26,-0.270,-3.141,3.069,-0.037,-0.099,-0.143,-33.8,36.4,79.9,6.9

Sum of the work: 208.9 kcal/mol. Energy above the relaxed shape: 211.9 kcal/mol